Conformers of COCc1cc(-c2ccc(C)cc2)n[nH]1, computed (gas phase, atoms numbered as in the SMILES, hydrogens last, from a machine-learned potential, ±0.4 kJ/mol)

conformer: shape | energy above the lowest (kJ/mol)
- 1: C1-O2-C3-C4 -71°; O2-C3-C4-C5 138°; C5-C6-C7-C8 -178° | 0.0
- 2: C1-O2-C3-C4 176°; O2-C3-C4-C5 164°; C5-C6-C7-C8 167° | 1.6
- 3: C1-O2-C3-C4 -63°; O2-C3-C4-C5 -63°; C5-C6-C7-C8 -168° | 6.2